Tautomeric equilibria, computed (isolated molecules, 298.15 K, ±0.3 kcal/mol)

tautomer A: tautomer B | ΔH (A to B) (kcal/mol) | ΔG (A to B) (kcal/mol)
CNC(=O)CSC: CNC(O)=CSC | 18.9 | 19.8
CNC(=O)CSC: CN=C(O)CSC | 13.8 | 14.2
COOC[N+](=O)[O-]: COOC=[N+]([O-])O | 16.9 | 16.3
CCC(=O)N(C)CO: CC=C(O)N(C)CO | 24.5 | 25.0
Fc1nc(S)cs1: FC1=NC(=S)CS1 | 5.6 | 6.3
Nc1nnsn1: N=c1nns[nH]1 | 26.5 | 26.1
Cc1n[nH]cc1Cl: Cc1[nH]ncc1Cl | 0.5 | 0.2
NN1CC(CO)CC1=O: NN1CC(CO)C=C1O | 22.8 | 24.0
NC(=O)CNCF: NC(O)=CNCF | 21.9 | 22.2
NC(=O)CNCF: N=C(O)CNCF | 11.6 | 12.0
CC(Br)=CCC(=O)O: CC(Br)=CC=C(O)O | 19.8 | 19.6
CCCC(=O)OO: CCC=C(O)OO | 27.1 | 26.2
N#Cc1ccc(S)nn1: N#Cc1ccc(=S)[nH]n1 | -3.7 | -3.4
COCC=CCC(N)=O: COCC=CC=C(N)O | 19.5 | 18.8
COCC=CCC(N)=O: COCC=CCC(=N)O | 11.9 | 11.4